Computed proton affinities (gas phase, 298.15 K, ±0.5 kcal/mol)

**C#Cc1cc(OC)cc(C(N)=O)c1**

ion formed: atom, proton affinity (kcal/mol)
C#Cc1cc(OC)cc(C(N)=[OH+])c1: O, 213.7
C#Cc1cc([OH+]C)cc(C(N)=O)c1: O, 184.7

**C#CC(C)(C)CCO**

C#CC(C)(C)CC[OH2+]: O, 199.7

**CC(=O)NN1CCOC(C(F)(F)F)C1**

CC(=O)N[NH+]1CCOC(C(F)(F)F)C1: N, 215.4
CC(=[OH+])NN1CCOC(C(F)(F)F)C1: O, 215.3

**NC(=S)NOC(F)(F)F**

NC(=[SH+])NOC(F)(F)F: S, 204.0

**C#Cc1ccc(NC(C)=O)o1**

C#Cc1ccc(NC(C)=[OH+])o1: O, 210.2

**CC(=O)OCC(=O)NCCl**

CC(=O)OCC(=[OH+])NCCl: O, 209.0

**C=CC(SC=CB(O)O)C(=O)O**

C=CC([SH+]C=CB(O)O)C(=O)O: S, 199.6
C=CC(SC=CB(O)O)C(O)=[OH+]: O, 197.4
C=CC(SC=CB(O)[OH2+])C(=O)O: O, 195.6